Relaxed molecules: computed positions (Å); atoms in no particular order

atom x y z
C1 -0.111 -0.204 0.560
N2 -1.079 1.612 -2.441
C3 0.747 -1.583 2.306
H4 0.887 -2.558 2.756
H5 0.783 0.991 -1.645
C6 1.102 0.657 2.424
N7 1.272 -0.551 2.969
O8 -2.245 1.326 -2.633
H9 0.310 1.892 0.849
O10 -0.518 2.637 -2.799
C11 -0.561 -0.806 -1.802
C12 0.052 -1.470 1.109
C13 -0.233 0.636 -1.720
H14 -0.356 -2.344 0.621
H15 1.532 1.488 2.967
H16 0.280 -1.487 -1.760
C17 0.424 0.888 1.236
N18 -0.864 -0.022 -0.618
H19 -1.423 -1.105 -2.380

Bonds of each atom but hydrogen, with their lengths:
C1: C12 1.390, C17 1.391, N18 1.410
N2: O8 1.216, O10 1.222, C13 1.479
C3: H4 1.083, N7 1.334, C12 1.389
C6: N7 1.336, H15 1.082, C17 1.387
N7: C3 1.334, C6 1.336
O8: N2 1.216
O10: N2 1.222
C11: C13 1.481, H16 1.083, N18 1.452, H19 1.080
C12: C1 1.390, C3 1.389, H14 1.081
C13: N2 1.479, H5 1.079, C11 1.481, N18 1.430
C17: C1 1.391, C6 1.387, H9 1.082
N18: C1 1.410, C11 1.452, C13 1.430

Double bond: N2=O8
Aromatic bonds: C1:C12, C1:C17, C3:N7, C3:C12, C6:N7, C6:C17

SMILES: O=[N+]([O-])[C@@H]1CN1c1ccncc1

Atoms in the order of the SMILES: O8, N2, O10, C13, C11, N18, C1, C12, C3, N7, C6, C17


atom x y z
H1 1.165 -0.198 2.977
H2 0.565 4.222 -0.076
C3 0.983 1.461 -1.805
H4 -0.750 4.226 -1.247
H5 1.959 1.901 -1.597
C6 0.869 -0.824 2.143
Si7 -0.260 1.920 -0.495
H8 -1.828 0.064 -0.877
H9 -0.338 1.503 1.972
H10 -2.296 1.474 -1.833
H11 -2.655 1.417 -0.106
H12 1.295 -2.592 3.138
C13 -1.916 1.150 -0.863
C14 0.933 -2.162 2.216
H15 -1.104 4.045 0.468
H16 -1.042 -4.325 -1.319
H17 -0.363 -5.683 -0.423
C18 0.554 -3.029 1.157
H19 0.647 -4.775 -1.548
C20 0.235 -3.784 0.267
H21 1.333 1.657 1.417
C22 -0.150 -4.688 -0.811
O23 0.441 -0.182 1.038
H24 0.664 1.806 -2.790
C25 -0.400 3.773 -0.319
C26 0.351 1.244 1.160
H27 1.105 0.378 -1.846

Bonds of each atom but hydrogen, with their lengths:
C3: H5 1.091, Si7 1.863, H24 1.091, H27 1.091
C6: H1 1.084, C14 1.342, O23 1.348
Si7: C3 1.863, C13 1.863, C25 1.867, C26 1.889
C13: Si7 1.863, H8 1.090, H10 1.091, H11 1.091
C14: C6 1.342, H12 1.080, C18 1.420
C18: C14 1.420, C20 1.210
C20: C18 1.210, C22 1.459
C22: H16 1.089, H17 1.089, H19 1.089, C20 1.459
O23: C6 1.348, C26 1.434
C25: H2 1.092, H4 1.090, Si7 1.867, H15 1.090
C26: Si7 1.889, H9 1.096, H21 1.096, O23 1.434

Double bond: C6=C14
Triple bond: C18#C20

SMILES: CC#C/C=C\OC[Si](C)(C)C

Atoms in the order of the SMILES: C22, C20, C18, C14, C6, O23, C26, Si7, C3, C13, C25